Computed deprotonation enthalpies of Cc1cccc(OCC(=O)O)c1 (gas phase, 298.15 K, ±0.5 kcal/mol)

ion formed	atom	deprotonation enthalpy (kcal/mol)
Cc1cccc(OCC(=O)[O-])c1	O	335.6
Cc1cccc(O[CH-]C(=O)O)c1	C	360.2